Computed vibrations of CC(C)[C@@H](O)CC(=O)CCc1ccccc1, C14H20O2 (gas phase, harmonic)

Frequencies (harmonic, cm-1): 26, 38, 44, 57, 78, 92, 114, 161, 185, 216, 232, 270, 300, 332, 346, 358, 374, 411, 412, 481, 492, 505, 548, 570, 606, 620, 628, 713, 765, 779, 813, 860, 864, 874, 919, 933, 936, 963, 975, 980, 990, 1007, 1012, 1019, 1050, 1059, 1091, 1100, 1120, 1138, 1172, 1173, 1196, 1199, 1200, 1202, 1234, 1253, 1285, 1321, 1336, 1349, 1354, 1362, 1368, 1379, 1396, 1405, 1421, 1431, 1458, 1484, 1487, 1493, 1498, 1498, 1512, 1522, 1533, 1632, 1653, 1752, 2972, 3020, 3024, 3028, 3032, 3052, 3055, 3081, 3097, 3104, 3104, 3115, 3117, 3144, 3166, 3173, 3186, 3195, 3207, 3775
Zero-point energy: 196.8 kcal/mol
Entropy at 298.15 K (vibrations below 60 cm^-1 counted as 60): 541.2 J/(mol K)
Rotational constants (GHz): 0.681, 0.415, 0.300